**Computed isomers (isolated molecules, 298.15 K)**

C7H13NOS (±0.8 kJ/mol)

isomer: ΔH relative to the lowest isomer listed (kJ/mol)
C1C[C@@H]2NCSC[C@@H]2CO1: 0.0
C1C[C@@H]2NCSC[C@H]2CO1: 2.2

C7H10O2 (±0.8 kJ/mol)

C=CC[C@@H]1O[C@H]1C(C)=O: 0.0
C=CC[C@@H]1O[C@@H]1C(C)=O: 7.2

C8H11NO3 (±0.9 kJ/mol)

O=C1[C@@H](C2CC2)CC[C@@H]1[N+](=O)[O-]: 0.0
O=C1[C@H](C2CC2)CC[C@@H]1[N+](=O)[O-]: 1.5

C14H21F2N3O (±1.3 kJ/mol)

CC(=O)[C@@H]1NC[C@@H](C(F)F)N[C@@]2(C#N)CCCCC[C@H]12: 0.0
CC(=O)[C@@H]1NC[C@@H](C(F)F)N[C@@]2(C#N)CCCCC[C@@H]12: 4.2
CC(=O)[C@@H]1NC[C@@H](C(F)F)N[C@]2(C#N)CCCCC[C@H]12: 8.7
CC(=O)[C@@H]1NC[C@@H](C(F)F)N[C@]2(C#N)CCCCC[C@@H]12: 12.7

C15H17F3 (±3 kJ/mol)

FC(F)(F)c1ccc([C@@H]2CC[C@H](C3CC3)C2)cc1: 0.0
CC(C)(C)[C@@H]1C=C(c2ccc(C(F)(F)F)cc2)C1: 23.3
FC(F)(F)c1ccc([C@@H]2CC[C@H]2C2CCC2)cc1: 62.8

C10H12BrN (±0.9 kJ/mol)

CN(C)/C=C/c1cccc(Br)c1: 0.0
CN(C)/C=C\c1cccc(Br)c1: 17.9